Reaction enthalpies from bond strengths (computed, gas phase, 298.15 K, bond dissociation enthalpies in kcal/mol, ±0.5 kcal/mol)

C#Cc1nc(C=C)co1 + hydrogen sulfide, S → C=CS + C#Cc1ncco1; broken C-C in C#Cc1nc(C=C)co1 124.5, S-H in hydrogen sulfide, S 90.9; formed C-S in C=CS 86.2, C-H in C#Cc1ncco1 119.2; ΔH 215.4 - 205.4 = 10.0 kcal/mol

C#Cc1nc(C=O)co1 + hydrogen chloride, Cl → chloroacetylene, C#CCl + O=Cc1cocn1; broken C-C in C#Cc1nc(C=O)co1 143.8, Cl-H in hydrogen chloride, Cl 103.0; formed C-Cl in chloroacetylene, C#CCl 109.6, C-H in O=Cc1cocn1 119.6; ΔH 246.8 - 229.2 = 17.6 kcal/mol

C#Cc1nc(Cl)co1 + chlorine, ClCl → Clc1coc(Cl)n1 + chloroacetylene, C#CCl; broken C-C in C#Cc1nc(Cl)co1 143.8, Cl-Cl in chlorine, ClCl 57.8; formed C-Cl in Clc1coc(Cl)n1 99.6, C-Cl in chloroacetylene, C#CCl 109.6; ΔH 201.6 - 209.2 = -7.6 kcal/mol

C#Cc1nc(N)co1 + hydrogen, [H][H] → acetylene, C#C + Nc1cocn1; broken C-C in C#Cc1nc(N)co1 143.6, H-H in hydrogen, [H][H] 104.1; formed C-H in acetylene, C#C 133.2, C-H in Nc1cocn1 118.9; ΔH 247.7 - 252.1 = -4.4 kcal/mol

C#Cc1nc(OC(C)=O)co1 + chloromethane, CCl → C#Cc1nc(OC)co1 + acetyl chloride, CC(=O)Cl; broken O-C in C#Cc1nc(OC(C)=O)co1 72.5, C-Cl in chloromethane, CCl 83.6; formed O-C in C#Cc1nc(OC)co1 60.9, C-Cl in acetyl chloride, CC(=O)Cl 84.2; ΔH 156.1 - 145.1 = 11.0 kcal/mol

C#Cc1nc(SC)co1 + methane, C → propyne, C#CC + CSc1cocn1; broken C-C in C#Cc1nc(SC)co1 142.8, C-H in methane, C 104.7; formed C-C in propyne, C#CC 126.2, C-H in CSc1cocn1 118.3; ΔH 247.5 - 244.5 = 3.0 kcal/mol

C=Cc1coc(C#N)n1 + methane, C → propene, C=CC + N#Cc1ncco1; broken C-C in C=Cc1coc(C#N)n1 125.2, C-H in methane, C 104.7; formed C-C in propene, C=CC 101.1, C-H in N#Cc1ncco1 120.0; ΔH 229.9 - 221.1 = 8.8 kcal/mol